Calculated bonds broken and formed (gas phase, 298.15 K, bond dissociation enthalpies in kJ/mol, ±3 kJ/mol):

CC(=O)NCC=Cc1cccc(Cl)c1 + C (methane) → CC(=O)NCC=Cc1cc(C)cc(Cl)c1 + [H][H] (hydrogen); broken C-H in CC(=O)NCC=Cc1cccc(Cl)c1 472.1, C-H in C (methane) 438.0; formed C-C in CC(=O)NCC=Cc1cc(C)cc(Cl)c1 433.6, H-H in [H][H] (hydrogen) 435.4; ΔH 910.1 - 869.0 = 41.1 kJ/mol